Geometry, computed (isolated molecules, Å, at the energy minimum):

23
C8H13NO
O 1.358 -0.149 3.345
H -0.263 1.998 -2.419
C -0.561 1.002 -2.775
H -0.089 -2.207 -0.361
C -0.115 -1.261 0.166
H 1.927 0.663 -1.739
H -1.842 1.604 -0.709
C -0.568 -0.104 -0.629
C 0.365 -0.047 2.309
H -0.326 0.796 4.230
H -1.936 0.564 0.815
C -0.013 -0.109 3.725
H 0.332 0.917 1.819
H 1.714 -1.070 -1.455
N -0.061 -0.060 -1.931
H 0.532 -2.169 1.937
H -0.404 -1.038 4.123
C 1.378 -0.232 -2.059
C -1.488 0.754 -0.147
H -1.647 0.960 -2.818
H 1.621 -0.434 -3.100
C 0.251 -1.240 1.454
H -0.166 0.864 -3.779

Structure: C=C(/C=C\[C@H]1CO1)N(C)C

26
C12H12O2
C 0.606 -0.108 -2.417
O -3.033 -0.287 -3.024
C 0.252 -1.362 1.833
H -2.667 1.681 -3.724
H -1.971 -0.005 -1.207
C -0.618 0.062 -2.941
C 0.599 1.030 1.935
H 0.016 -2.236 1.242
C 2.292 -0.408 -0.669
H 0.628 1.981 1.423
H -0.694 0.094 -4.022
H 1.079 1.820 3.868
C 1.017 -0.188 -1.020
H 3.028 -0.531 -1.447
H 0.465 -2.415 3.686
C 0.850 0.930 3.300
C 0.301 -0.119 1.219
C 0.806 -0.309 3.931
C -2.918 1.118 -2.834
H -3.661 1.559 -2.183
H 1.000 -0.383 4.991
C -1.916 0.210 -2.261
C 0.505 -1.452 3.197
H 2.610 -0.469 0.359
H 1.432 -0.199 -3.109
O -0.008 -0.014 -0.126

Structure: C=C(/C=C\[C@H]1CO1)Oc1ccccc1

21
C7H10O3S
C -0.082 -2.026 1.581
H 3.091 1.419 -1.408
H 0.510 -1.971 0.672
H 2.759 1.765 -3.184
H -0.995 -2.594 1.427
C -0.734 0.480 -0.563
H -3.316 0.890 0.102
C 1.144 0.691 -2.136
H -1.405 0.694 -1.388
O 0.702 0.359 2.251
C 2.507 1.204 -2.294
H 0.432 0.877 -2.933
O -1.416 -0.511 3.207
C -2.714 0.484 0.904
S -0.510 -0.395 2.105
C -1.410 0.250 0.712
H 1.295 0.270 -0.002
C 0.585 0.453 -0.798
H 0.503 -2.450 2.394
H -3.174 0.288 1.860
O 2.226 -0.177 -2.510

Structure: C=C(/C=C/[C@H]1CO1)S(C)(=O)=O

21
C7H10O3S
S -1.901 0.505 -1.157
H 1.876 -1.443 1.901
C 1.379 -1.286 -0.229
H 2.961 0.794 2.085
C -1.626 -1.210 0.867
O -1.842 0.143 -2.545
H 2.524 1.152 0.332
C -1.056 -0.758 -0.248
H -2.559 -0.790 1.213
C 1.682 -0.725 1.110
O 0.939 0.415 1.536
H -1.343 2.729 -1.456
O -3.163 0.765 -0.530
C 2.326 0.586 1.234
H 0.116 1.703 -1.326
H 0.119 -1.615 -1.863
H 2.218 -1.741 -0.742
C 0.193 -1.255 -0.845
C -0.867 1.915 -0.914
H -0.809 2.126 0.149
H -1.168 -2.012 1.429

Structure: C=C(/C=C\[C@H]1CO1)S(C)(=O)=O

27
C9H16OSi
H 0.632 1.511 -2.735
C 0.381 -0.894 1.304
H -0.077 -1.872 -3.262
H 1.191 1.555 -1.064
H 1.789 0.311 -2.157
H 2.153 2.223 4.117
C 0.450 0.390 1.681
H 0.634 -1.654 2.041
O 0.116 1.892 3.606
C 1.486 2.102 3.273
C -0.931 -1.285 -2.921
C -2.015 0.748 -0.943
Si -0.508 -0.246 -1.428
H -1.235 -0.635 -3.743
H 1.069 -0.001 3.730
H -2.324 1.391 -1.769
H -1.841 1.381 -0.074
C 0.907 0.890 -1.880
H -1.756 -1.970 -2.718
H 1.654 2.766 2.433
H 0.200 1.194 1.000
C 0.857 0.801 3.032
H -0.270 -3.167 -1.162
C -0.003 -1.389 -0.020
H 0.286 -3.406 0.579
C 0.003 -2.722 -0.216
H -2.848 0.085 -0.706

Structure: C=C(/C=C/[C@H]1CO1)[Si](C)(C)C

27
C9H16OSi
H 0.169 -0.061 4.837
Si 0.122 0.052 -1.738
C -0.876 1.627 -1.660
H -0.995 2.071 -2.649
H -1.871 1.437 -1.255
C -0.210 -1.784 0.379
C 1.814 0.417 -2.444
C -0.614 0.265 2.802
H -0.391 2.363 -1.017
H -0.183 -2.149 -2.842
H 2.440 -0.475 -2.459
C -0.729 -0.040 4.232
H -0.875 -0.847 -3.806
H -0.067 -2.183 1.377
H 1.728 0.785 -3.467
C 0.324 -0.608 0.009
H -1.743 -1.450 -2.399
O -1.090 1.247 3.739
H 2.054 0.573 0.629
H -1.381 -0.123 2.143
C 0.692 0.571 2.197
H 1.344 1.183 2.808
H -0.780 -2.391 -0.313
C 1.090 0.208 0.969
C -0.751 -1.220 -2.789
H 2.331 1.182 -1.862
H -1.554 -0.650 4.578

Structure: C=C(/C=C\[C@H]1CO1)[Si](C)(C)C